**Calculated conformers of C[Si](C)(C)[C@@H]1C=C[C@H](CCO)C=C1 (isolated molecules, atoms numbered as in the SMILES, hydrogens last, from a machine-learned potential, ±0.1 kcal/mol)**

conformer,shape,ΔE (kcal/mol)
1,C1-Si2-C5-C6 -48°; C7-C8-C9-C10 -62°; C8-C9-C10-O11 74°; C9-C10-O11-H31 -56°,0.00
2,C1-Si2-C5-C6 -58°; C7-C8-C9-C10 59°; C8-C9-C10-O11 58°; C9-C10-O11-H31 179°,0.67
3,C1-Si2-C5-C6 -58°; C7-C8-C9-C10 61°; C8-C9-C10-O11 58°; C9-C10-O11-H31 63°,0.89
4,C1-Si2-C5-C6 62°; C7-C8-C9-C10 62°; C8-C9-C10-O11 174°; C9-C10-O11-H31 61°,1.31
5,C1-Si2-C5-C6 -176°; C7-C8-C9-C10 -63°; C8-C9-C10-O11 179°; C9-C10-O11-H31 180°,1.45